Calculated conformers (isolated molecules, atoms numbered as in the SMILES, hydrogens last, from a machine-learned potential, ±0.1 kcal/mol)

CC(C)(C)[SiH2]CCCl:

conformer,shape,energy above the lowest (kcal/mol)
1,C1-C2-Si5-C6 60°; C2-Si5-C6-C7 -180°; Si5-C6-C7-Cl8 180°,0.00
2,C1-C2-Si5-C6 -177°; C2-Si5-C6-C7 87°; Si5-C6-C7-Cl8 -179°,0.51
3,C1-C2-Si5-C6 -77°; C2-Si5-C6-C7 63°; Si5-C6-C7-Cl8 178°,0.65
4,C1-C2-Si5-C6 -178°; C2-Si5-C6-C7 -158°; Si5-C6-C7-Cl8 -60°,0.90
5,C1-C2-Si5-C6 -166°; C2-Si5-C6-C7 -53°; Si5-C6-C7-Cl8 -58°,1.10

O=C(CCO)CC(=O)C1CC1:

conformer,shape,energy above the lowest (kcal/mol)
1,O1-C2-C3-C4 10°; C2-C3-C4-O5 -65°; C3-C4-O5-H16 65°; O1-C2-C6-C7 -95°; C2-C6-C7-O8 -102°; hydrogen bond O5-H···O1 2.16 Å,0.00
2,O1-C2-C3-C4 119°; C2-C3-C4-O5 75°; C3-C4-O5-H16 -91°; O1-C2-C6-C7 -77°; C2-C6-C7-O8 -99°; hydrogen bond O5-H···O8 1.89 Å,0.09
3,O1-C2-C3-C4 2°; C2-C3-C4-O5 62°; C3-C4-O5-H16 -69°; O1-C2-C6-C7 -95°; C2-C6-C7-O8 -108°; hydrogen bond O5-H···O1 2.21 Å,0.15
4,O1-C2-C3-C4 61°; C2-C3-C4-O5 61°; C3-C4-O5-H16 49°; O1-C2-C6-C7 -107°; C2-C6-C7-O8 -85°; hydrogen bond O5-H···O8 2.26 Å,1.61

Cc1ccc(/C=C/[C@H](C=O)c2ccncc2)cc1:

conformer,shape,energy above the lowest (kcal/mol)
1,C4-C5-C6-C7 -168°; C6-C7-C8-C9 138°; C7-C8-C9-O10 1°; C7-C8-C11-C12 -109°,0.00
2,C4-C5-C6-C7 11°; C6-C7-C8-C9 -117°; C7-C8-C9-O10 125°; C7-C8-C11-C12 167°,0.25
3,C4-C5-C6-C7 -8°; C6-C7-C8-C9 -19°; C7-C8-C9-O10 115°; C7-C8-C11-C12 -141°,0.32
4,C4-C5-C6-C7 14°; C6-C7-C8-C9 -123°; C7-C8-C9-O10 -11°; C7-C8-C11-C12 73°,0.43
5,C4-C5-C6-C7 -12°; C6-C7-C8-C9 -105°; C7-C8-C9-O10 -109°; C7-C8-C11-C12 -117°,0.50

Cc1ccc(/C=C\[C@H](C=O)c2ccncc2)cc1:

conformer,shape,energy above the lowest (kcal/mol)
1,C4-C5-C6-C7 -40°; C6-C7-C8-C9 -141°; C7-C8-C9-O10 -7°; C7-C8-C11-C12 -148°,0.00
2,C4-C5-C6-C7 141°; C6-C7-C8-C9 -141°; C7-C8-C9-O10 -2°; C7-C8-C11-C12 32°,0.01
3,C4-C5-C6-C7 143°; C6-C7-C8-C9 -142°; C7-C8-C9-O10 -5°; C7-C8-C11-C12 29°,0.01
4,C4-C5-C6-C7 -141°; C6-C7-C8-C9 -105°; C7-C8-C9-O10 114°; C7-C8-C11-C12 160°,0.22
5,C4-C5-C6-C7 -91°; C6-C7-C8-C9 -129°; C7-C8-C9-O10 -2°; C7-C8-C11-C12 -106°,1.37

O=C(N[C@H]1CCCC[C@H]1OCC1CCC1)c1cnco1:

conformer,shape,energy above the lowest (kcal/mol)
1,O1-C2-N3-C4 4°; C2-N3-C4-C5 90°; C8-C9-O10-C11 -69°; C9-O10-C11-C12 -164°; O10-C11-C12-C13 171°; N3 on C4 equatorial; O10 on C9 axial,0.00
2,O1-C2-N3-C4 -11°; C2-N3-C4-C5 80°; C8-C9-O10-C11 -141°; C9-O10-C11-C12 -67°; O10-C11-C12-C13 -160°; N3 on C4 axial; O10 on C9 equatorial,2.53
3,O1-C2-N3-C4 -10°; C2-N3-C4-C5 75°; C8-C9-O10-C11 -133°; C9-O10-C11-C12 -68°; O10-C11-C12-C13 -170°; N3 on C4 axial; O10 on C9 equatorial,3.22
4,O1-C2-N3-C4 -9°; C2-N3-C4-C5 72°; C8-C9-O10-C11 -86°; C9-O10-C11-C12 -81°; O10-C11-C12-C13 -164°; N3 on C4 axial; O10 on C9 equatorial,5.60
5,O1-C2-N3-C4 -6°; C2-N3-C4-C5 74°; C8-C9-O10-C11 -165°; C9-O10-C11-C12 -175°; O10-C11-C12-C13 72°,6.14

O=C(N[C@H]1CCCC[C@@H]1OCC1CCC1)c1cnco1:

conformer,shape,energy above the lowest (kcal/mol)
1,O1-C2-N3-C4 -12°; C2-N3-C4-C5 72°; C8-C9-O10-C11 76°; C9-O10-C11-C12 167°; O10-C11-C12-C13 -169°; N3 on C4 equatorial; O10 on C9 equatorial,0.00
2,O1-C2-N3-C4 15°; C2-N3-C4-C5 -72°; C8-C9-O10-C11 88°; C9-O10-C11-C12 167°; O10-C11-C12-C13 -53°; N3 on C4 equatorial; O10 on C9 equatorial,0.60
3,O1-C2-N3-C4 13°; C2-N3-C4-C5 -69°; C8-C9-O10-C11 74°; C9-O10-C11-C12 157°; O10-C11-C12-C13 -52°; N3 on C4 equatorial; O10 on C9 equatorial,0.80
4,O1-C2-N3-C4 -8°; C2-N3-C4-C5 125°; C8-C9-O10-C11 133°; C9-O10-C11-C12 176°; O10-C11-C12-C13 -167°; N3 on C4 equatorial; O10 on C9 equatorial,1.11
5,O1-C2-N3-C4 -1°; C2-N3-C4-C5 157°; C8-C9-O10-C11 163°; C9-O10-C11-C12 125°; O10-C11-C12-C13 164°; N3 on C4 axial; O10 on C9 axial,2.56